# Vibrations, calculated (isolated molecules, harmonic)

## N#Cc1ccc(C[C@](N)(O)[C@@H]2CO2)cc1, C11H12N2O2

Vibrational wavenumbers, cm⁻¹: 36, 46, 61, 91, 133, 150, 194, 263, 282, 286, 314, 348, 406, 409, 419, 438, 474, 516, 542, 548, 564, 640, 656, 715, 744, 788, 831, 854, 858, 866, 877, 912, 932, 976, 990, 998, 1007, 1042, 1091, 1115, 1136, 1161, 1178, 1189, 1200, 1220, 1237, 1241, 1280, 1292, 1321, 1345, 1366, 1393, 1444, 1467, 1488, 1528, 1548, 1611, 1660, 1667, 2280, 3052, 3106, 3128, 3158, 3185, 3200, 3210, 3214, 3227, 3505, 3589, 3743
Zero-point energy: 568 kJ/mol
Entropy at 298.15 K (vibrations below 60 cm^-1 counted as 60): 486.3 J/(mol K)
Rotational constants (GHz): 2.119, 0.258, 0.250

## N#Cc1ccc(C[C@](N)(O)c2ccncc2)cc1, C14H13N3O

Vibrational wavenumbers, cm⁻¹: 24, 42, 44, 75, 97, 143, 155, 224, 243, 263, 276, 309, 340, 364, 368, 389, 408, 424, 463, 480, 519, 548, 560, 568, 623, 656, 676, 712, 745, 755, 770, 836, 845, 846, 855, 874, 900, 906, 972, 985, 990, 991, 1008, 1010, 1042, 1066, 1090, 1103, 1131, 1140, 1186, 1200, 1208, 1221, 1238, 1241, 1263, 1287, 1322, 1350, 1353, 1367, 1412, 1439, 1445, 1482, 1528, 1549, 1605, 1612, 1644, 1660, 1661, 2280, 3051, 3118, 3173, 3176, 3179, 3197, 3208, 3210, 3212, 3212, 3500, 3592, 3814
Zero-point energy: 646 kJ/mol
Entropy at 298.15 K (vibrations below 60 cm^-1 counted as 60): 521.7 J/(mol K)
Rotational constants (GHz): 0.689, 0.296, 0.237